# Geometry and vibrations, calculated (isolated molecules, Å, at the energy minimum)

## CC[C@H](CS(C)(=O)=O)C(=O)O, C6H12O4S

23
CC[C@H](CS(C)(=O)=O)C(=O)O C6H12O4S
C -1.982 0.398 1.219
C -1.397 1.036 -0.033
C 0.139 1.009 -0.078
C 0.761 -0.381 0.013
S 0.328 -1.381 -1.391
C 1.466 -2.727 -1.277
O 0.633 -0.633 -2.577
O -0.994 -1.909 -1.202
C 0.719 1.848 1.038
O 1.478 1.458 1.888
O 0.286 3.121 0.984
H -3.059 0.554 1.253
H -1.809 -0.677 1.232
H -1.557 0.828 2.128
H -1.707 2.077 -0.104
H -1.776 0.524 -0.916
H 0.457 1.471 -1.016
H 1.847 -0.304 0.021
H 0.445 -0.914 0.908
H 2.479 -2.353 -1.388
H 1.214 -3.392 -2.100
H 1.326 -3.234 -0.327
H 0.703 3.581 1.724

Vibrational wavenumbers, cm⁻¹: 39, 47, 69, 97, 126, 190, 204, 218, 225, 270, 312, 336, 374, 440, 473, 513, 538, 594, 630, 735, 760, 771, 785, 836, 909, 934, 975, 985, 1010, 1078, 1116, 1146, 1165, 1182, 1218, 1261, 1303, 1326, 1343, 1354, 1372, 1391, 1421, 1427, 1457, 1464, 1465, 1500, 1507, 1522, 1804, 3037, 3061, 3062, 3076, 3080, 3106, 3123, 3131, 3141, 3168, 3177, 3772
Zero-point energy: 5.093 eV
Entropy at 298.15 K (vibrations below 60 cm^-1 counted as 60): 465.4 J/(mol K)
Rotational constants (GHz): 1.661, 0.596, 0.535

## CC[C@H](O)C(=O)O, C4H8O3

15
CC[C@H](O)C(=O)O C4H8O3
C 0.014 0.099 1.685
C -1.010 -0.079 0.575
C -0.385 -0.553 -0.735
O 0.162 -1.839 -0.589
C 0.692 0.395 -1.209
O 1.839 0.069 -1.386
O 0.237 1.638 -1.416
H -0.474 0.376 2.618
H 0.564 -0.826 1.849
H 0.732 0.883 1.443
H -1.545 0.852 0.387
H -1.746 -0.830 0.858
H -1.157 -0.568 -1.512
H 1.089 -1.780 -0.848
H 0.988 2.163 -1.719

Vibrational wavenumbers, cm⁻¹: 65, 103, 190, 233, 282, 326, 394, 467, 516, 589, 654, 744, 789, 866, 924, 1017, 1093, 1112, 1161, 1205, 1270, 1313, 1340, 1361, 1385, 1423, 1470, 1493, 1509, 1515, 1809, 3025, 3042, 3062, 3102, 3119, 3135, 3760, 3770
Zero-point energy: 3.387 eV
Entropy at 298.15 K (vibrations below 60 cm^-1 counted as 60): 361.4 J/(mol K)
Rotational constants (GHz): 3.397, 2.311, 1.841

## CC[C@H](S)C(=O)O, C4H8O2S

15
CC[C@H](S)C(=O)O C4H8O2S
C 1.178 1.269 0.680
C 0.957 0.338 -0.505
C 0.035 -0.821 -0.160
S -0.140 -2.019 -1.520
C -1.350 -0.347 0.207
O -1.945 0.531 -0.362
O -1.864 -1.033 1.244
H 1.598 0.729 1.529
H 1.867 2.068 0.416
H 0.242 1.729 0.997
H 1.903 -0.079 -0.847
H 0.521 0.888 -1.340
H 0.434 -1.406 0.668
H -0.674 -1.144 -2.381
H -2.761 -0.701 1.375

Vibrational wavenumbers, cm⁻¹: 49, 109, 171, 200, 213, 257, 291, 372, 472, 594, 618, 704, 778, 785, 893, 935, 956, 1068, 1113, 1138, 1186, 1260, 1283, 1321, 1373, 1418, 1422, 1488, 1507, 1515, 1812, 2697, 3040, 3058, 3090, 3102, 3121, 3126, 3764
Zero-point energy: 3.242 eV
Entropy at 298.15 K (vibrations below 60 cm^-1 counted as 60): 378.2 J/(mol K)
Rotational constants (GHz): 2.240, 1.955, 1.297

## CC[C@H]([SiH3])C(=O)O, C4H10O2Si

17
CC[C@H]([SiH3])C(=O)O C4H10O2Si
C 0.280 -0.607 2.104
C -0.363 0.325 1.087
C 0.282 0.218 -0.298
Si -0.352 1.598 -1.425
C 0.009 -1.110 -0.931
O -0.964 -1.795 -0.738
O 0.979 -1.469 -1.802
H 0.192 -1.645 1.785
H 1.339 -0.377 2.228
H -0.200 -0.516 3.077
H -0.287 1.357 1.436
H -1.424 0.095 0.993
H 1.366 0.343 -0.236
H 0.179 1.451 -2.792
H -1.825 1.557 -1.452
H 0.094 2.882 -0.851
H 0.695 -2.308 -2.185

Vibrational wavenumbers, cm⁻¹: 49, 95, 115, 153, 170, 211, 292, 344, 477, 543, 578, 630, 657, 708, 770, 841, 907, 934, 950, 963, 966, 1056, 1105, 1111, 1160, 1193, 1281, 1330, 1376, 1408, 1417, 1489, 1506, 1514, 1799, 2257, 2265, 2271, 3038, 3042, 3057, 3090, 3116, 3122, 3769
Zero-point energy: 3.665 eV
Entropy at 298.15 K (vibrations below 60 cm^-1 counted as 60): 393.2 J/(mol K)
Rotational constants (GHz): 2.170, 1.919, 1.236

## CCC[C@H](C(=O)O)C(C)C, C8H16O2

26
CCC[C@H](C(=O)O)C(C)C C8H16O2
C 0.788 -0.007 -3.420
C 0.322 -0.658 -2.126
C 0.300 0.332 -0.968
C -0.104 -0.296 0.367
C -1.466 -0.926 0.204
O -2.474 -0.326 -0.070
O -1.456 -2.262 0.397
C -0.166 0.715 1.525
C -0.599 0.029 2.817
C 1.173 1.413 1.732
H 0.129 0.815 -3.698
H 0.801 -0.720 -4.243
H 1.795 0.397 -3.310
H -0.676 -1.078 -2.270
H 0.978 -1.495 -1.874
H 1.293 0.771 -0.863
H -0.394 1.146 -1.194
H 0.604 -1.087 0.627
H -2.367 -2.558 0.267
H -0.919 1.461 1.257
H -1.576 -0.443 2.720
H 0.122 -0.741 3.099
H -0.656 0.749 3.632
H 1.127 2.057 2.610
H 1.455 2.031 0.883
H 1.966 0.680 1.898

Vibrational wavenumbers, cm⁻¹: 43, 62, 84, 89, 125, 164, 223, 235, 248, 267, 304, 324, 367, 422, 444, 515, 637, 647, 739, 778, 827, 875, 908, 927, 935, 976, 986, 1048, 1083, 1096, 1131, 1150, 1173, 1199, 1202, 1264, 1281, 1309, 1335, 1349, 1362, 1378, 1402, 1410, 1418, 1425, 1428, 1486, 1492, 1499, 1504, 1508, 1512, 1515, 1522, 1808, 3026, 3029, 3030, 3035, 3037, 3040, 3055, 3063, 3093, 3101, 3106, 3110, 3115, 3118, 3126, 3754
Zero-point energy: 6.340 eV
Entropy at 298.15 K (vibrations below 60 cm^-1 counted as 60): 456.3 J/(mol K)
Rotational constants (GHz): 1.549, 0.936, 0.672

## CCC[C@H](C(=O)O)P(C)C, C7H15O2P

25
CCC[C@H](C(=O)O)P(C)C C7H15O2P
C -3.161 1.099 -1.336
C -1.643 1.013 -1.375
C -1.060 0.575 -0.037
C 0.465 0.482 -0.057
C 0.929 -0.611 -0.966
O 0.417 -1.698 -1.080
O 2.043 -0.272 -1.654
P 1.111 0.255 1.685
C 2.853 -0.236 1.374
C 0.419 -1.387 2.122
H -3.492 1.822 -0.589
H -3.567 1.404 -2.299
H -3.596 0.133 -1.079
H -1.337 0.305 -2.148
H -1.223 1.983 -1.651
H -1.470 -0.400 0.232
H -1.358 1.280 0.743
H 0.897 1.423 -0.402
H 2.276 -1.048 -2.180
H 2.941 -1.145 0.778
H 3.331 -0.402 2.339
H 3.381 0.572 0.869
H -0.643 -1.302 2.340
H 0.920 -1.719 3.032
H 0.567 -2.128 1.337

Vibrational wavenumbers, cm⁻¹: 43, 75, 81, 86, 130, 156, 200, 214, 228, 243, 251, 271, 301, 331, 350, 520, 589, 633, 677, 701, 730, 748, 814, 832, 845, 879, 912, 921, 950, 974, 1054, 1084, 1114, 1132, 1169, 1209, 1268, 1304, 1322, 1332, 1335, 1345, 1400, 1413, 1418, 1464, 1466, 1479, 1483, 1487, 1499, 1508, 1515, 1790, 3026, 3031, 3034, 3035, 3037, 3063, 3068, 3092, 3111, 3117, 3118, 3121, 3132, 3134, 3761
Zero-point energy: 5.837 eV
Entropy at 298.15 K (vibrations below 60 cm^-1 counted as 60): 471.8 J/(mol K)
Rotational constants (GHz): 1.518, 0.749, 0.619